Calculated positions (Å) and forces (eV/Å, ±0.009), a distorted molecule. Atoms in the order of the SMILES, hydrogens last

C=C(C)/C=C/C=C\C#N

Energy above the relaxed shape: 1.056 eV

18
positions, forces
C -0.438 -2.195 -2.106 1.349 2.851 2.028
C 0.015 -1.075 -1.434 -1.779 -0.607 -0.052
C 0.757 0.001 -2.144 0.784 1.747 3.281
C -0.447 -0.818 -0.005 0.724 -3.265 -4.124
C -0.114 0.174 0.732 2.628 5.913 0.627
C -0.515 0.416 2.088 -2.023 -4.477 -0.528
C -0.220 1.426 2.861 -1.389 0.370 3.401
C 0.506 2.519 2.381 0.358 0.809 0.273
N 1.079 3.459 2.028 0.261 0.284 -0.228
H -0.196 -2.333 -3.111 0.324 -0.283 -1.364
H -0.960 -2.929 -1.583 -0.896 -1.120 0.625
H 1.713 0.235 -1.566 -1.100 -0.215 -0.616
H 0.208 0.968 -2.176 0.169 -0.693 0.020
H 1.065 -0.255 -3.083 0.516 -0.805 -2.513
H -0.959 -1.660 0.361 -0.949 -0.782 0.790
H 0.529 1.066 0.287 -1.279 -2.004 0.715
H -1.158 -0.471 2.480 1.091 1.802 -0.263
H -0.677 1.406 3.933 1.208 0.475 -2.072